Computed dissociation curves (isolated molecules, molecules kept rigid in the shapes that they have in contact, zero with the same shapes far apart, machine-learned potential, ±0.004 eV):

C and C#C, C···C:

distance (Å): energy (eV)
- 3.38: -0.004
- 3.58: -0.026
- 3.78: -0.031
- 3.98: -0.028
- 4.18: -0.024
- 4.48: -0.017
- 4.78: -0.012
- 5.28: -0.007
- 5.78: -0.004
- 6.78: -0.002
- 7.78: -0.001
- 9.78: 0.000

CSC and C#N, S···H:

- 2.10: -0.091
- 2.30: -0.181
- 2.50: -0.202
- 2.70: -0.191
- 2.90: -0.167
- 3.20: -0.129
- 3.50: -0.097
- 4.00: -0.059
- 4.50: -0.038
- 5.50: -0.016
- 6.50: -0.008
- 8.50: -0.003

CCC and Nc1ccccc1, C···C:

- 3.20: -0.062
- 3.40: -0.135
- 3.60: -0.151
- 3.80: -0.142
- 4.00: -0.122
- 4.30: -0.092
- 4.60: -0.067
- 5.10: -0.038
- 5.60: -0.022
- 6.60: -0.009
- 7.60: -0.004
- 9.60: -0.001

O[C@@H](S)CF and CC, S···C:

- 3.73: -0.048
- 3.93: -0.095
- 4.13: -0.106
- 4.33: -0.099
- 4.53: -0.086
- 4.83: -0.065
- 5.13: -0.046
- 5.63: -0.026
- 6.13: -0.014
- 7.13: -0.005
- 8.13: -0.002
- 10.13: -0.001